## Reaction thermochemistry (calculated, gas phase, 298.15 K, machine-learned potential, ±2 kJ/mol)

reaction: ΔH (kJ/mol), ΔG (kJ/mol)
- COCC1=CC1CC(=O)O + [H][H] ⇌ COCC1CC1CC(=O)O: -222, -183
- COCC1=CC1N + O ⇌ COCC1(O)CC1N: -147, -94